# Bond dissociation enthalpies (computed, isolated molecules, 298.15 K, from a machine-learned potential, ±1.9 kJ/mol)

## COCc1cccnc1

| bond | radicals formed | bond dissociation enthalpy (kJ/mol) |
| --- | --- | --- |
| C-O | [CH3] + [O]Cc1cccnc1 | 351.3 |
| C-O | C[O] + [CH2]c1cccnc1 | 304.9 |
| C-C | [CH2]OC + [c]1cccnc1 | 415.7 |
| C-H | [CH2]OCc1cccnc1 + [H] | 404.5 |
| C-H | CO[CH]c1cccnc1 + [H] | 347.4 |
| C-H | COCc1[c]ccnc1 + [H] | 470.2 |
| C-H | COCc1c[c]cnc1 + [H] | 472.8 |
| C-H | COCc1cc[c]nc1 + [H] | 449.3 |
| C-H | COCc1[c]nccc1 + [H] | 445.8 |

## NC1CCSCC1F

| bond | radicals formed | bond dissociation enthalpy (kJ/mol) |
| --- | --- | --- |
| C-N | [NH2] + FC1[CH]CCSC1 | 368.3 |
| C-F | NC1[CH]CSCC1 + [F] | 480.2 |
| N-H | [NH]C1CCSCC1F + [H] | 423.4 |
| C-H | N[C]1CCSCC1F + [H] | 381.6 |
| C-H | NC1[CH]CSCC1F + [H] | 411.9 |
| C-H | NC1C[CH]SCC1F + [H] | 392.6 |
| C-H | NC1CCS[CH]C1F + [H] | 395.5 |
| C-H | NC1CCSC[C]1F + [H] | 416.5 |

## C=Cc1cccnc1

| bond | radicals formed | bond dissociation enthalpy (kJ/mol) |
| --- | --- | --- |
| C-C | [CH]=C + [c]1cccnc1 | 486.6 |
| C-H | [CH]=Cc1cccnc1 + [H] | 464.4 |
| C-H | C=[C]c1cccnc1 + [H] | 432.8 |
| C-H | C=Cc1[c]ccnc1 + [H] | 466.7 |
| C-H | C=Cc1c[c]cnc1 + [H] | 472.9 |
| C-H | C=Cc1cc[c]nc1 + [H] | 450.2 |
| C-H | C=Cc1[c]nccc1 + [H] | 444.7 |

## FC(F)(F)C1CCC1

| bond | radicals formed | bond dissociation enthalpy (kJ/mol) |
| --- | --- | --- |
| C-F | [F] + F[C](F)C1CCC1 | 532.8 |
| C-C | F[C](F)F + [CH]1CCC1 | 429.3 |
| C-H | FC(F)(F)[C]1CCC1 + [H] | 425.2 |
| C-H | FC(F)(F)C1[CH]CC1 + [H] | 422.1 |
| C-H | FC(F)(F)C1C[CH]C1 + [H] | 419.7 |